A distorted molecule, computed positions (Å) and forces (eV/Å, ±0.009). Atoms in the order of the SMILES, hydrogens last

COC/C=C/OCOc1ccccc1

Energy above the relaxed shape: 0.36 eV

C1: at (1.74, -3.39, -3.10); force (-3.63, -2.14, 4.00)
O2: at (1.27, -2.34, -2.29); force (-0.14, 0.12, 0.16)
C3: at (2.34, -1.69, -1.62); force (0.00, 0.01, -0.04)
C4: at (1.80, -0.53, -0.86); force (0.02, -0.01, 0.00)
C5: at (1.90, -0.49, 0.47); force (0.00, 0.00, -0.01)
O6: at (1.50, 0.51, 1.31); force (0.01, -0.02, 0.01)
C7: at (1.09, 1.71, 0.71); force (0.02, 0.01, -0.03)
O8: at (-0.14, 1.61, 0.04); force (-0.02, 0.00, 0.02)
C9: at (-1.27, 1.53, 0.81); force (-0.01, 0.00, -0.06)
C10: at (-2.47, 1.65, 0.10); force (0.03, 0.01, 0.01)
C11: at (-3.68, 1.59, 0.78); force (-0.05, -0.01, -0.02)
C12: at (-3.70, 1.42, 2.16); force (-0.02, -0.01, 0.02)
C13: at (-2.50, 1.29, 2.85); force (-0.01, 0.00, 0.02)
C14: at (-1.28, 1.34, 2.18); force (0.03, 0.00, 0.02)
H15: at (2.25, -4.15, -2.50); force (-0.08, -0.06, 0.08)
H16: at (0.87, -3.84, -3.58); force (-0.04, -0.04, 0.09)
H17: at (2.34, -3.07, -3.77); force (3.87, 2.12, -4.31)
H18: at (2.84, -2.40, -0.94); force (0.01, -0.01, 0.01)
H19: at (3.07, -1.36, -2.36); force (0.01, 0.01, 0.03)
H20: at (1.31, 0.25, -1.42); force (-0.01, 0.01, -0.01)
H21: at (2.33, -1.31, 1.04); force (0.00, 0.00, 0.01)
H22: at (1.81, 2.01, -0.05); force (-0.01, 0.00, 0.01)
H23: at (1.03, 2.43, 1.51); force (0.00, 0.01, 0.01)
H24: at (-2.43, 1.79, -0.97); force (0.00, 0.00, 0.00)
H25: at (-4.60, 1.69, 0.23); force (0.02, 0.00, 0.01)
H26: at (-4.64, 1.38, 2.69); force (0.02, 0.01, -0.01)
H27: at (-2.50, 1.15, 3.92); force (0.00, -0.01, -0.01)
H28: at (-0.36, 1.20, 2.73); force (-0.01, 0.00, -0.01)